## Vibrations (computed, isolated molecules, harmonic)

### C=C(C)/C=C/C(=O)Cc1ccc(C(F)(F)F)cc1, C14H13F3O

Harmonic vibrations (cm^-1): 4, 16, 30, 44, 66, 98, 124, 138, 175, 201, 208, 212, 268, 308, 329, 379, 403, 412, 415, 455, 470, 504, 520, 564, 585, 600, 608, 645, 681, 727, 742, 781, 829, 851, 860, 861, 868, 914, 926, 960, 980, 999, 1001, 1004, 1038, 1047, 1070, 1091, 1126, 1158, 1178, 1206, 1208, 1222, 1268, 1292, 1305, 1326, 1340, 1353, 1358, 1360, 1417, 1450, 1451, 1485, 1491, 1505, 1559, 1629, 1649, 1667, 1682, 1719, 3040, 3065, 3103, 3119, 3138, 3148, 3165, 3174, 3186, 3188, 3210, 3210, 3240
Zero-point energy: 149.2 kcal/mol
Entropy at 298.15 K (vibrations below 60 cm^-1 counted as 60): 557.4 J/(mol K)
Rotational constants (GHz): 0.645, 0.196, 0.170

### C=C(C)/C=C\C(=O)Cc1ccc(C(F)(F)F)cc1, C14H13F3O

Harmonic vibrations (cm^-1): 2, 19, 30, 40, 57, 72, 115, 159, 168, 213, 249, 264, 271, 303, 317, 382, 404, 409, 422, 442, 479, 514, 523, 584, 601, 604, 645, 653, 719, 728, 759, 765, 777, 808, 837, 854, 859, 917, 925, 961, 977, 991, 996, 1003, 1038, 1050, 1071, 1083, 1092, 1134, 1178, 1206, 1207, 1217, 1231, 1238, 1297, 1337, 1347, 1350, 1359, 1408, 1435, 1450, 1465, 1482, 1489, 1507, 1558, 1629, 1642, 1667, 1676, 1747, 3042, 3065, 3114, 3132, 3138, 3139, 3147, 3158, 3184, 3190, 3210, 3214, 3239
Zero-point energy: 149.2 kcal/mol
Entropy at 298.15 K (vibrations below 60 cm^-1 counted as 60): 555.0 J/(mol K)
Rotational constants (GHz): 0.682, 0.234, 0.203

### CO/C=C/c1cccc(C(F)(F)F)c1, C10H9F3O

Harmonic vibrations (cm^-1): 10, 37, 75, 95, 132, 194, 234, 252, 275, 304, 328, 338, 371, 454, 463, 512, 532, 589, 649, 660, 686, 711, 783, 808, 830, 914, 926, 932, 964, 982, 999, 1016, 1096, 1119, 1175, 1183, 1190, 1198, 1210, 1221, 1274, 1312, 1334, 1350, 1365, 1373, 1464, 1484, 1504, 1516, 1532, 1639, 1659, 1697, 3025, 3094, 3166, 3186, 3190, 3194, 3200, 3206, 3219
Zero-point energy: 107.8 kcal/mol
Entropy at 298.15 K (vibrations below 60 cm^-1 counted as 60): 470.1 J/(mol K)
Rotational constants (GHz): 1.461, 0.301, 0.262